# Computed conformers (gas phase, atoms numbered as in the SMILES, hydrogens last, from a machine-learned potential, ±0.1 kcal/mol)

## CC(C)(C)c1nccnc1O[C@@]1(S)CCCCCOC1

conformer: shape, relative energy (kcal/mol)
1: C1-C2-C5-N6 -1°; N9-C10-O11-C12 13°; C10-O11-C12-S13 61°; O11-C12-S13-H32 -74°, 0.00
2: C1-C2-C5-N6 120°; N9-C10-O11-C12 -2°; C10-O11-C12-S13 -52°; O11-C12-S13-H32 -128°, 0.14
3: C1-C2-C5-N6 0°; N9-C10-O11-C12 7°; C10-O11-C12-S13 63°; O11-C12-S13-H32 -73°, 1.86
4: C1-C2-C5-N6 -118°; N9-C10-O11-C12 10°; C10-O11-C12-S13 58°; O11-C12-S13-H32 -70°, 2.91
5: C1-C2-C5-N6 1°; N9-C10-O11-C12 9°; C10-O11-C12-S13 55°; O11-C12-S13-H32 -74°, 3.55

## CC(C)(C)c1ncnc(/C=N\O)n1

1: C1-C2-C5-N6 0°; N8-C9-C10-N11 180°; C10-N11-O12-H25 0°; hydrogen bond O12-H···N13 1.75 Å, 0.00
2: C1-C2-C5-N6 -180°; N8-C9-C10-N11 0°; C10-N11-O12-H25 0°; hydrogen bond O12-H···N8 1.76 Å, 0.13
3: C1-C2-C5-N6 61°; N8-C9-C10-N11 -173°; C10-N11-O12-H25 179°, 4.27
4: C1-C2-C5-N6 85°; N8-C9-C10-N11 1°; C10-N11-O12-H25 180°, 4.89